Reaction thermochemistry (calculated, gas phase, 298.15 K, ±0.02 to 0.06 eV)

reaction: type; heat of reaction (eV); ΔG (eV)
N#CCc1ncccc1C(N)Cl + Cl ⇌ N#CCc1ncccc1CN + ClCl: reverse of the chlorination of a saturated carbon; 1.407; 1.377
C#N + CCc1ncccc1CN ⇌ N#CCc1ncccc1CN + C: reverse of the exchange of groups with methane; -0.433; -0.411
N#CCc1nc(Cl)ccc1CN + Cl ⇌ N#CCc1ncccc1CN + ClCl: reverse of the chlorination of the aromatic ring; 1.314; 1.291
NCc1cccnc1CC(N)=O ⇌ N#CCc1ncccc1CN + O: reverse of the addition of water to the C≡N bond; 0.874; 0.358
N#CCc1nccc([N+](=O)[O-])c1CN + O ⇌ N#CCc1ncccc1CN + O[N+](=O)[O-]: reverse of the nitration of the aromatic ring with nitric acid; 1.107; 1.040
CC#N + Cc1ncccc1CN ⇌ N#CCc1ncccc1CN + C: reverse of the exchange of groups with methane; -0.067; 0.007
N#CC(Cl)c1ncccc1CN + Cl ⇌ N#CCc1ncccc1CN + ClCl: reverse of the chlorination of a saturated carbon; 0.958; 0.932
N#CCc1ncc([N+](=O)[O-])cc1CN + O ⇌ N#CCc1ncccc1CN + O[N+](=O)[O-]: reverse of the nitration of the aromatic ring with nitric acid; 1.206; 1.148
NC(=O)c1ccc(C(=O)O)cc1 + O ⇌ NC(=O)c1ccc(C=O)cc1 + OO: reverse of the oxidation of the C(=O)-H group with hydrogen peroxide; 3.782; 3.719
NC(=O)c1ccc(C=O)cc1Cl + Cl ⇌ NC(=O)c1ccc(C=O)cc1 + ClCl: reverse of the chlorination of the aromatic ring; 1.139; 1.111
NC(=O)c1ccc(CO)cc1 ⇌ NC(=O)c1ccc(C=O)cc1 + [H][H]: reverse of the hydrogenation of the C=O bond; 0.627; 0.264
Cc1ccc(C=O)cc1 + NC=O ⇌ NC(=O)c1ccc(C=O)cc1 + C: reverse of the exchange of groups with methane; -0.305; -0.173
COC(O)c1ccc(C(N)=O)cc1 ⇌ NC(=O)c1ccc(C=O)cc1 + CO: reverse of the addition of methanol to the carbonyl group; 0.380; -0.169
N + O=Cc1ccc(C(=O)O)cc1 ⇌ NC(=O)c1ccc(C=O)cc1 + O: reverse of the hydrolysis of the C(=O)-N bond; -0.008; -0.015
NC(=O)c1ccc(C=O)c([N+](=O)[O-])c1 + O ⇌ NC(=O)c1ccc(C=O)cc1 + O[N+](=O)[O-]: reverse of the nitration of the aromatic ring with nitric acid; 1.034; 0.972
CN=Cc1ccc(C(N)=O)cc1 + O ⇌ NC(=O)c1ccc(C=O)cc1 + CN: reverse of the imine formation with methylamine; 0.252; 0.197
ClC1CCC2CCNCC23CNCC13 + Cl ⇌ C1CC2CCNCC23CNCC3C1 + ClCl: reverse of the chlorination of a saturated carbon; 1.324; 1.295
ClC1NCCC2CCCC3CNCC231 + Cl ⇌ C1CC2CCNCC23CNCC3C1 + ClCl: reverse of the chlorination of a saturated carbon; 1.374; 1.345
C=Cc1nc(C#N)nc(CN)c1Cl + Cl ⇌ C=Cc1cc(CN)nc(C#N)n1 + ClCl: reverse of the chlorination of the aromatic ring; 1.155; 1.129
C=C + Cc1cc(CN)nc(C#N)n1 ⇌ C=Cc1cc(CN)nc(C#N)n1 + C: reverse of the exchange of groups with methane; -0.278; -0.213
CC(Cl)c1cc(CN)nc(C#N)n1 ⇌ C=Cc1cc(CN)nc(C#N)n1 + Cl: reverse of the addition of hydrogen chloride to the C=C bond; 0.573; 0.105
CCc1cc(CN)nc(C#N)n1 ⇌ C=Cc1cc(CN)nc(C#N)n1 + [H][H]: reverse of the hydrogenation of the C=C bond; 1.225; 0.861
C=Cc1cc(C(N)Cl)nc(C#N)n1 + Cl ⇌ C=Cc1cc(CN)nc(C#N)n1 + ClCl: reverse of the chlorination of a saturated carbon; 1.420; 1.376
C=Cc1nc(C#N)nc(CN)c1[N+](=O)[O-] + O ⇌ C=Cc1cc(CN)nc(C#N)n1 + O[N+](=O)[O-]: reverse of the nitration of the aromatic ring with nitric acid; 0.903; 0.828
CC(Br)c1cc(CN)nc(C#N)n1 ⇌ C=Cc1cc(CN)nc(C#N)n1 + Br: reverse of the addition of hydrogen bromide to the C=C bond; 0.655; 0.182
NC(Cl)CC=CC1CC1 ⇌ NC=CC=CC1CC1 + Cl: reverse of the addition of hydrogen chloride to the C=C bond; 0.532; 0.056
NC=CC(Br)C(Br)C1CC1 ⇌ NC=CC=CC1CC1 + BrBr: reverse of the addition of bromine to the C=C bond; 1.156; 0.634
CC(C)C=CC=CN ⇌ NC=CC=CC1CC1 + [H][H]: reverse of the opening of the three-membered ring with hydrogen; 1.632; 1.291
NC=CC=CC1(Cl)CC1 + Cl ⇌ NC=CC=CC1CC1 + ClCl: reverse of the chlorination of a saturated carbon; 1.304; 1.271
NC1CC=CCC1C=CC1CC1 ⇌ NC=CC=CC1CC1 + C=CC=C: reverse of the Diels-Alder reaction with 1,3-butadiene; 1.403; 0.764
C=CN + CC=CC1CC1 ⇌ NC=CC=CC1CC1 + C: reverse of the exchange of groups with methane; -0.363; -0.281
NC=CC(O)CC1CC1 ⇌ NC=CC=CC1CC1 + O: reverse of the addition of water to the C=C bond; 0.276; -0.214
CS(=O)CCOc1ccccc1Cl + Cl ⇌ CS(=O)CCOc1ccccc1 + ClCl: reverse of the chlorination of the aromatic ring; 1.177; 1.168
CS(=O)CCOc1ccccc1[N+](=O)[O-] + O ⇌ CS(=O)CCOc1ccccc1 + O[N+](=O)[O-]: reverse of the nitration of the aromatic ring with nitric acid; 1.151; 1.081
CS(=O)CCOc1ccc(Cl)cc1 + Cl ⇌ CS(=O)CCOc1ccccc1 + ClCl: reverse of the chlorination of the aromatic ring; 1.252; 1.225
CCS(C)=O + COc1ccccc1 ⇌ CS(=O)CCOc1ccccc1 + C: reverse of the exchange of groups with methane; -0.201; -0.086
CS(=O)CCOc1cccc([N+](=O)[O-])c1 + O ⇌ CS(=O)CCOc1ccccc1 + O[N+](=O)[O-]: reverse of the nitration of the aromatic ring with nitric acid; 1.312; 1.248
CS(=O)C(Cl)COc1ccccc1 + Cl ⇌ CS(=O)CCOc1ccccc1 + ClCl: reverse of the chlorination of a saturated carbon; 1.164; 1.132
CCOc1ccccc1 + CS(C)=O ⇌ CS(=O)CCOc1ccccc1 + C: reverse of the exchange of groups with methane; -0.097; 0.018
CS(=O)CC(Cl)Oc1ccccc1 + Cl ⇌ CS(=O)CCOc1ccccc1 + ClCl: reverse of the chlorination of a saturated carbon; 1.381; 1.358
CC(O)C=O + NCCOC=O ⇌ NCCOC(=O)C(O)C=O + C: reverse of the exchange of groups with methane; -0.232; -0.131
NCCOC(=O)C(O)C=NO + O ⇌ NCCOC(=O)C(O)C=O + NO: reverse of the oxime formation; 0.480; 0.428
CN=CC(O)C(=O)OCCN + O ⇌ NCCOC(=O)C(O)C=O + CN: reverse of the imine formation with methylamine; 0.200; 0.143
NCCOC(=O)C(O)CO ⇌ NCCOC(=O)C(O)C=O + [H][H]: reverse of the hydrogenation of the C=O bond; 0.919; 0.521
NCC(Cl)OC(=O)C(O)C=O + Cl ⇌ NCCOC(=O)C(O)C=O + ClCl: reverse of the chlorination of a saturated carbon; 1.313; 1.286
NC(Cl)COC(=O)C(O)C=O + Cl ⇌ NCCOC(=O)C(O)C=O + ClCl: reverse of the chlorination of a saturated carbon; 1.476; 1.424
NCCOC(=O)C(O)C(=O)O + O ⇌ NCCOC(=O)C(O)C=O + OO: reverse of the oxidation of the C(=O)-H group with hydrogen peroxide; 3.827; 3.730
NCCOC(=O)C(=O)C=O + [H][H] ⇌ NCCOC(=O)C(O)C=O: reverse of the loss of hydrogen from the alcohol; -1.216; -0.820
FC1CC(Cl)CCC1[SiH3] ⇌ FC1C=CCCC1[SiH3] + Cl: reverse of the addition of hydrogen chloride to the C=C bond; 0.727; 0.253
FC1CCCCC1[SiH3] ⇌ FC1C=CCCC1[SiH3] + [H][H]: reverse of the hydrogenation of the C=C bond; 1.274; 0.887
FC1C([SiH3])CCC(Br)C1Br ⇌ FC1C=CCCC1[SiH3] + BrBr: reverse of the addition of bromine to the C=C bond; 1.197; 0.683
FC1(Cl)C=CCCC1[SiH3] + Cl ⇌ FC1C=CCCC1[SiH3] + ClCl: reverse of the chlorination of a saturated carbon; 1.402; 1.360
FC1CC(Br)CCC1[SiH3] ⇌ FC1C=CCCC1[SiH3] + Br: reverse of the addition of hydrogen bromide to the C=C bond; 0.808; 0.333
OC1CCCC([SiH3])C1F ⇌ FC1C=CCCC1[SiH3] + O: reverse of the addition of water to the C=C bond; 0.533; 0.033
FC1C([SiH3])CCCC1Cl ⇌ FC1C=CCCC1[SiH3] + Cl: reverse of the addition of hydrogen chloride to the C=C bond; 0.681; 0.199
OC1CCC([SiH3])C(F)C1 ⇌ FC1C=CCCC1[SiH3] + O: reverse of the addition of water to the C=C bond; 0.487; -0.007
CC(=O)Nc1cnc([N+](=O)[O-])cc1C(F)(F)F + O ⇌ CC(=O)Nc1cnccc1C(F)(F)F + O[N+](=O)[O-]: reverse of the nitration of the aromatic ring with nitric acid; 1.196; 1.134
CC(=O)O + Nc1cnccc1C(F)(F)F ⇌ CC(=O)Nc1cnccc1C(F)(F)F + O: reverse of the hydrolysis of the C(=O)-N bond; 0.144; 0.204
CC(=O)Nc1cncc([N+](=O)[O-])c1C(F)(F)F + O ⇌ CC(=O)Nc1cnccc1C(F)(F)F + O[N+](=O)[O-]: reverse of the nitration of the aromatic ring with nitric acid; 0.884; 0.813
CC(=O)Nc1cncc(Cl)c1C(F)(F)F + Cl ⇌ CC(=O)Nc1cnccc1C(F)(F)F + ClCl: reverse of the chlorination of the aromatic ring; 1.052; 1.017
CC(=O)Nc1cnccc1C + FC(F)F ⇌ CC(=O)Nc1cnccc1C(F)(F)F + C: reverse of the exchange of groups with methane; 0.009; 0.094
O=C(CCl)Nc1cnccc1C(F)(F)F + Cl ⇌ CC(=O)Nc1cnccc1C(F)(F)F + ClCl: reverse of the chlorination of a saturated carbon; 1.241; 1.188
CC(=O)Nc1cnc(Cl)cc1C(F)(F)F + Cl ⇌ CC(=O)Nc1cnccc1C(F)(F)F + ClCl: reverse of the chlorination of the aromatic ring; 1.281; 1.258
CN(C)c1cccc(CC(Cl)Br)c1 + Cl ⇌ CN(C)c1cccc(CCBr)c1 + ClCl: reverse of the chlorination of a saturated carbon; 1.157; 1.103
CCBr + Cc1cccc(N(C)C)c1 ⇌ CN(C)c1cccc(CCBr)c1 + C: reverse of the exchange of groups with methane; -0.144; -0.028
CN(C)c1cccc(C(Cl)CBr)c1 + Cl ⇌ CN(C)c1cccc(CCBr)c1 + ClCl: reverse of the chlorination of a saturated carbon; 1.255; 1.203
CN(C)c1cccc(CCN)c1 + Br ⇌ CN(C)c1cccc(CCBr)c1 + N: reverse of the exchange of bromine for amino; -0.225; -0.264
CN(C)c1ccc([N+](=O)[O-])c(CCBr)c1 + O ⇌ CN(C)c1cccc(CCBr)c1 + O[N+](=O)[O-]: reverse of the nitration of the aromatic ring with nitric acid; 1.348; 1.260
CN(C)c1cccc(CCCl)c1 + Br ⇌ CN(C)c1cccc(CCBr)c1 + Cl: reverse of the exchange of bromine for chlorine; -0.097; -0.093
C=Cc1cccc(N(C)C)c1 + Br ⇌ CN(C)c1cccc(CCBr)c1: reverse of the loss of hydrogen bromide; -0.671; -0.210
CBr + CCc1cccc(N(C)C)c1 ⇌ CN(C)c1cccc(CCBr)c1 + C: reverse of the exchange of groups with methane; -0.217; -0.156
CP(CCl)C(Nc1cc(CNc2nnns2)ccn1)c1ccns1 + Cl ⇌ CP(C)C(Nc1cc(CNc2nnns2)ccn1)c1ccns1 + ClCl: reverse of the chlorination of a saturated carbon; 1.027; 1.014
CP(C)C(Cl)(Nc1cc(CNc2nnns2)ccn1)c1ccns1 + Cl ⇌ CP(C)C(Nc1cc(CNc2nnns2)ccn1)c1ccns1 + ClCl: reverse of the chlorination of a saturated carbon; 1.383; 1.316
CP(C)C(Nc1nccc(CNc2nnns2)c1[N+](=O)[O-])c1ccns1 + O ⇌ CP(C)C(Nc1cc(CNc2nnns2)ccn1)c1ccns1 + O[N+](=O)[O-]: reverse of the nitration of the aromatic ring with nitric acid; 1.195; 1.116
CP(C)C(Nc1cc(CNc2nnns2)ccn1)c1sncc1[N+](=O)[O-] + O ⇌ CP(C)C(Nc1cc(CNc2nnns2)ccn1)c1ccns1 + O[N+](=O)[O-]: reverse of the nitration of the aromatic ring with nitric acid; 1.071; 0.999
CP(C)C(Nc1nccc(CNc2nnns2)c1Cl)c1ccns1 + Cl ⇌ CP(C)C(Nc1cc(CNc2nnns2)ccn1)c1ccns1 + ClCl: reverse of the chlorination of the aromatic ring; 1.228; 1.208
CNc1nnns1 + Cc1ccnc(NC(c2ccns2)P(C)C)c1 ⇌ CP(C)C(Nc1cc(CNc2nnns2)ccn1)c1ccns1 + C: reverse of the exchange of groups with methane; -0.230; -0.014
CP(C)C(Nc1cc(CNc2nnns2)ccn1)c1cc(Cl)ns1 + Cl ⇌ CP(C)C(Nc1cc(CNc2nnns2)ccn1)c1ccns1 + ClCl: reverse of the chlorination of the aromatic ring; 1.185; 1.171
CP(C)CNc1cc(CNc2nnns2)ccn1 + Cc1ccns1 ⇌ CP(C)C(Nc1cc(CNc2nnns2)ccn1)c1ccns1 + C: reverse of the exchange of groups with methane; -0.338; -0.145
CN(CCl)c1cccc(NC(=O)CC2CC2)c1 + Cl ⇌ CN(C)c1cccc(NC(=O)CC2CC2)c1 + ClCl: reverse of the chlorination of a saturated carbon; 1.436; 1.386
CN(C)c1cc(NC(=O)CC2CC2)cc([N+](=O)[O-])c1 + O ⇌ CN(C)c1cccc(NC(=O)CC2CC2)c1 + O[N+](=O)[O-]: reverse of the nitration of the aromatic ring with nitric acid; 1.391; 1.332
CC(=O)Nc1cccc(N(C)C)c1 + CC1CC1 ⇌ CN(C)c1cccc(NC(=O)CC2CC2)c1 + C: reverse of the exchange of groups with methane; -0.157; -0.020
CN(C)c1ccc(Cl)c(NC(=O)CC2CC2)c1 + Cl ⇌ CN(C)c1cccc(NC(=O)CC2CC2)c1 + ClCl: reverse of the chlorination of the aromatic ring; 1.333; 1.304
CN(C)c1cccc(NC(=O)CC2CC2)c1Cl + Cl ⇌ CN(C)c1cccc(NC(=O)CC2CC2)c1 + ClCl: reverse of the chlorination of the aromatic ring; 1.140; 1.082
CCCCC(=O)Nc1cccc(N(C)C)c1 ⇌ CN(C)c1cccc(NC(=O)CC2CC2)c1 + [H][H]: reverse of the opening of the three-membered ring with hydrogen; 1.555; 1.215
CN(C)c1cccc(NC(=O)C(Cl)C2CC2)c1 + Cl ⇌ CN(C)c1cccc(NC(=O)CC2CC2)c1 + ClCl: reverse of the chlorination of a saturated carbon; 1.266; 1.230
CN(C)c1cccc(N)c1 + O=C(O)CC1CC1 ⇌ CN(C)c1cccc(NC(=O)CC2CC2)c1 + O: reverse of the hydrolysis of the C(=O)-N bond; -0.161; -0.060